# Reaction enthalpies from bond strengths, calculated (gas phase, 298.15 K, bond dissociation enthalpies in kJ/mol, from a machine-learned potential, ±2 kJ/mol)

OCCCC(O)CO + OO -> OCC(O)CO + OCCO
Broken: C-C in OCCCC(O)CO 378.7, O-O in OO 209.5
Formed: C-O in OCC(O)CO 402.3, C-O in OCCO 400.5
ΔH = 588.2 - 802.8 = -214.6 kJ/mol

NCCN=CCC=O + C -> CN + CCN=CCC=O
Broken: N-C in NCCN=CCC=O 364.8, C-H in C 438.0
Formed: N-C in CN 352.4, C-H in CCN=CCC=O 427.9
ΔH = 802.8 - 780.3 = 22.5 kJ/mol